# Enthalpies of homolysis of CC1CCC(=O)C(O)C1, calculated (gas phase, 298.15 K, ±0.5 kcal/mol)

| bond | radicals formed | enthalpy of homolysis (kcal/mol) |
| --- | --- | --- |
| C-H | CC1CCC(=O)[C](O)C1 + [H] (hydrogen atom) | 78.3 |
| C-C | [CH3] (methyl radical) + O=C1CC[CH]CC1O | 89.4 |
| C-O | CC1C[CH]C(=O)CC1 + [OH] (hydroxyl radical) | 89.8 |
| C-H | CC1C[CH]C(=O)C(O)C1 + [H] (hydrogen atom) | 92.4 |
| C-H | C[C]1CCC(=O)C(O)C1 + [H] (hydrogen atom) | 97.5 |
| C-H | CC1[CH]CC(=O)C(O)C1 + [H] (hydrogen atom) | 99.2 |
| C-H | CC1[CH]C(O)C(=O)CC1 + [H] (hydrogen atom) | 100.0 |
| C-H | [CH2]C1CCC(=O)C(O)C1 + [H] (hydrogen atom) | 102.3 |
| O-H | CC1CCC(=O)C([O])C1 + [H] (hydrogen atom) | 107.8 |